Electron affinities of radicals (computed, gas phase, 298.15 K, machine-learned potential, ±2 kJ/mol)

radical	anion	electron affinity (kJ/mol)
C=C(C)C(CB([O])O)OC(C)=O	C=C(C)C(CB([O-])O)OC(C)=O	312
[CH2]C(=O)OC(CB(O)O)C(=C)C	C=C(C)C(CB(O)O)OC([CH2-])=O	235
O=C1[N]C(=O)C(CO)N1	O=C1[N-]C(=O)C(CO)N1	420
O=C1N[C](CO)C(=O)N1	O=c1[nH]c(=O)[c-](CO)[nH]1	195
[O]CC1NC(=O)NC1=O	O=C1NC(=O)C(C[O-])N1	281
O=C1[N]C(CO)C(=O)N1	O=C1[N-]C(CO)C(=O)N1	340